Tautomeric equilibria (computed, gas phase, 298.15 K, ±0.6 kcal/mol):

| tautomer A | tautomer B | ΔH (A to B) (kcal/mol) | ΔG (A to B) (kcal/mol) | B at equilibrium (%) |
| --- | --- | --- | --- | --- |
| C=C(O)Nc1cccc(P(C)(C)=O)c1 | CC(=O)Nc1cccc(P(C)(C)=O)c1 | -24.6 | -25.2 | >99 |
| CC(O)=Nc1cccc(P(C)(C)=O)c1 | CC(=O)Nc1cccc(P(C)(C)=O)c1 | -10.3 | -10.9 | >99 |
| C=C(O)c1cccc(P(C)(C)=O)c1 | CC(=O)c1cccc(P(C)(C)=O)c1 | -12.2 | -12.6 | >99 |
| CP(C)(=O)c1cccc(C(=N)O)c1 | CP(C)(=O)c1cccc(C(N)=O)c1 | -12.0 | -12.5 | >99 |
| CP(C)(=O)c1cccc(C=C(O)O)c1 | CP(C)(=O)c1cccc(CC(=O)O)c1 | -20.7 | -20.7 | >99 |
| C#CCNS(=O)(=O)c1cccc(C(=C)O)c1 | C#CCNS(=O)(=O)c1cccc(C(C)=O)c1 | -12.3 | -12.6 | >99 |
| C#CCNS(=O)(=O)c1cccc(C(=N)O)c1 | C#CCNS(=O)(=O)c1cccc(C(N)=O)c1 | -13.4 | -13.4 | >99 |
| C#CCNS(=O)(=O)C1=CC=CC(=O)C1 | C#CCNS(=O)(=O)c1cccc(O)c1 | -16.6 | -16.3 | >99 |
| C#CCNS(=O)(=O)c1cccc(OC(=C)O)c1 | C#CCNS(=O)(=O)c1cccc(OC(C)=O)c1 | -27.8 | -27.8 | >99 |
| C#CCNS(=O)(=O)C1=CC=CC(=S)C1 | C#CCNS(=O)(=O)c1cccc(S)c1 | -25.1 | -24.7 | >99 |
| C#Cc1cccc(S(=O)(=O)NC=C(O)O)c1 | C#Cc1cccc(S(=O)(=O)NCC(=O)O)c1 | -18.0 | -18.4 | >99 |
| C#Cc1cccc(S(=O)(=O)NC=C(C)O)c1 | C#Cc1cccc(S(=O)(=O)NCC(C)=O)c1 | -7.0 | -7.5 | >99 |
| C#Cc1cccc(S(=O)(=O)NCC(=C)O)c1 | C#Cc1cccc(S(=O)(=O)NCC(C)=O)c1 | -12.0 | -12.5 | >99 |
| C#Cc1cccc(S(=O)(=O)NC=CO)c1 | C#Cc1cccc(S(=O)(=O)NCC=O)c1 | -4.1 | -4.6 | >99 |